## Conformers (computed, isolated molecules, atoms numbered as in the SMILES, hydrogens last, ±0.4 kJ/mol)

### c1ccc(C[C@H]2CCC[C@H]2c2ccccc2)cc1

conformer	shape	energy above the lowest (kJ/mol)
1	C3-C4-C5-C6 -51°; C4-C5-C6-C7 176°; C9-C10-C11-C12 36°	0.0
2	C3-C4-C5-C6 -105°; C4-C5-C6-C7 62°; C9-C10-C11-C12 -149°	0.5
3	C3-C4-C5-C6 128°; C4-C5-C6-C7 179°; C9-C10-C11-C12 57°	1.1
4	C3-C4-C5-C6 -57°; C4-C5-C6-C7 176°; C9-C10-C11-C12 55°	1.3
5	C3-C4-C5-C6 -106°; C4-C5-C6-C7 72°; C9-C10-C11-C12 -6°	2.3

### c1ccc(C[C@H]2CCC[C@@H]2c2ccccc2)cc1

conformer	shape	energy above the lowest (kJ/mol)
1	C3-C4-C5-C6 -102°; C4-C5-C6-C7 64°; C9-C10-C11-C12 -58°	0.0
2	C3-C4-C5-C6 -98°; C4-C5-C6-C7 66°; C9-C10-C11-C12 124°	0.0
3	C3-C4-C5-C6 -96°; C4-C5-C6-C7 67°; C9-C10-C11-C12 131°	0.6
4	C3-C4-C5-C6 -63°; C4-C5-C6-C7 -177°; C9-C10-C11-C12 -55°	0.6
5	C3-C4-C5-C6 -93°; C4-C5-C6-C7 -61°; C9-C10-C11-C12 -66°	0.7

### CP(C)[SiH2]Cc1cccs1

conformer	shape	energy above the lowest (kJ/mol)
1	C1-P2-Si4-C5 -174°; P2-Si4-C5-C6 -51°; Si4-C5-C6-C7 98°	0.0
2	C1-P2-Si4-C5 63°; P2-Si4-C5-C6 -60°; Si4-C5-C6-C7 -60°	4.1
3	C1-P2-Si4-C5 -64°; P2-Si4-C5-C6 -54°; Si4-C5-C6-C7 -77°	7.1
4	C1-P2-Si4-C5 73°; P2-Si4-C5-C6 180°; Si4-C5-C6-C7 -88°	8.3
5	C1-P2-Si4-C5 -49°; P2-Si4-C5-C6 -179°; Si4-C5-C6-C7 -87°	9.2

### CC#CCCCC(F)F

conformer	shape	energy above the lowest (kJ/mol)
1	C3-C4-C5-C6 62°; C4-C5-C6-C7 -177°; C5-C6-C7-F8 -179°	0.0
2	C3-C4-C5-C6 54°; C4-C5-C6-C7 57°; C5-C6-C7-F8 56°	0.9
3	C3-C4-C5-C6 180°; C4-C5-C6-C7 -179°; C5-C6-C7-F8 178°	2.5
4	C3-C4-C5-C6 70°; C4-C5-C6-C7 -74°; C5-C6-C7-F8 -175°	4.5
5	C3-C4-C5-C6 -175°; C4-C5-C6-C7 -66°; C5-C6-C7-F8 -177°	5.4

### CC(C)[C@](C)(C/C=N\O)Nc1nnn(C)c1F

conformer	shape	energy above the lowest (kJ/mol)
1	C1-C2-C4-C5 68°; C2-C4-C6-C7 -175°; C4-C6-C7-N8 -105°; C7-N8-O9-H31 -179°; C2-C4-N10-C11 46°	0.0
2	C1-C2-C4-C5 -53°; C2-C4-C6-C7 -55°; C4-C6-C7-N8 132°; C7-N8-O9-H31 180°; C2-C4-N10-C11 -166°	3.2
3	C1-C2-C4-C5 72°; C2-C4-C6-C7 -177°; C4-C6-C7-N8 -98°; C7-N8-O9-H31 -177°; C2-C4-N10-C11 -174°	3.9
4	C1-C2-C4-C5 -43°; C2-C4-C6-C7 179°; C4-C6-C7-N8 -106°; C7-N8-O9-H31 -179°; C2-C4-N10-C11 -71°	6.0
5	C1-C2-C4-C5 -56°; C2-C4-C6-C7 -173°; C4-C6-C7-N8 -105°; C7-N8-O9-H31 -178°; C2-C4-N10-C11 -105°	7.7

### O=CCn1cnnn1

conformer	shape	energy above the lowest (kJ/mol)
1	O1-C2-C3-N4 -8°; C2-C3-N4-C5 50°	0.0
2	O1-C2-C3-N4 -159°; C2-C3-N4-C5 93°	1.9